Calculated binding of pairs of molecules (isolated molecules, best geometry found, against the relaxed molecules far apart, machine-learned potential, ±0.1 kcal/mol)

pair: binding energy (kcal/mol)
bromide ([Br-]) with benzene (c1ccccc1): 7.1
N#C/C=N/O with acetonitrile (CC#N): 8.8

13
[Br-] and c1ccccc1, binding energy 7.1 kcal/mol
Br -2.91 -2.69 -2.00
C -0.48 0.14 1.35
C 0.68 0.92 1.30
C 1.40 1.00 0.11
C 0.96 0.31 -1.02
C -0.19 -0.46 -0.96
C -0.91 -0.55 0.23
H -1.03 0.07 2.28
H 1.02 1.45 2.17
H 2.30 1.60 0.06
H 1.52 0.38 -1.94
H -0.56 -1.02 -1.81
H -1.80 -1.17 0.23

13
N#C/C=N/O and CC#N, binding energy 8.8 kcal/mol
N -2.03 -0.52 -2.93
C -2.12 -0.38 -1.78
C -2.26 -0.20 -0.37
N -1.19 -0.07 0.32
O -1.47 0.09 1.64
H -3.25 -0.18 0.07
H -0.59 0.18 2.04
C 2.35 0.15 -0.29
C 1.79 0.24 1.05
N 1.33 0.31 2.11
H 1.56 -0.16 -0.97
H 2.73 1.12 -0.60
H 3.15 -0.58 -0.31